Computed positions (Å), relaxed molecules. Atoms in the order of the SMILES, hydrogens last

C1: at (-0.513, -1.977, -2.041)
C2: at (0.386, -1.258, -1.085)
O3: at (1.445, -1.669, -0.678)
O4: at (-0.158, -0.088, -0.708)
C5: at (0.569, 0.695, 0.261)
C6: at (0.111, 0.366, 1.678)
C7: at (0.669, -0.926, 2.264)
C8: at (-0.050, -2.173, 1.836)
O9: at (-1.103, -2.226, 1.252)
O10: at (0.613, -3.275, 2.230)
P11: at (0.358, 2.500, -0.110)
C12: at (0.781, 2.484, -1.893)
C13: at (-1.471, 2.596, -0.227)
H14: at (-0.899, -1.294, -2.793)
H15: at (0.029, -2.794, -2.504)
H16: at (-1.355, -2.369, -1.472)
H17: at (1.632, 0.469, 0.153)
H18: at (-0.980, 0.339, 1.699)
H19: at (0.430, 1.191, 2.319)
H20: at (0.597, -0.901, 3.354)
H21: at (1.725, -1.051, 2.027)
H22: at (0.088, -4.029, 1.934)
H23: at (1.841, 2.266, -2.017)
H24: at (0.194, 1.748, -2.443)
H25: at (0.591, 3.474, -2.307)
H26: at (-1.913, 2.503, 0.764)
H27: at (-1.878, 1.823, -0.878)
H28: at (-1.739, 3.577, -0.619)

Bonds of each atom but hydrogen, with their lengths:
C1: C2 1.496, H14 1.087, H15 1.084, H16 1.089
C2: C1 1.496, O3 1.207, O4 1.344
O3: C2 1.207
O4: C2 1.344, C5 1.442
C5: O4 1.442, C6 1.525, P11 1.855, H17 1.092
C6: C5 1.525, C7 1.524, H18 1.092, H19 1.092
C7: C6 1.524, C8 1.502, H20 1.093, H21 1.089
C8: C7 1.502, O9 1.205, O10 1.345
O9: C8 1.205
O10: C8 1.345, H22 0.965
P11: C5 1.855, C12 1.833, C13 1.835
C12: P11 1.833, H23 1.089, H24 1.090, H25 1.090
C13: P11 1.835, H26 1.089, H27 1.089, H28 1.090

Double bonds: C2=O3, C8=O9

SMILES: CC(=O)O[C@H](CCC(=O)O)P(C)C

---

C1: at (0.030, 2.087, -4.345)
O2: at (0.567, 0.882, -3.803)
C3: at (0.268, 0.676, -2.497)
O4: at (-0.427, 1.452, -1.870)
C5: at (0.951, -0.499, -1.989)
C6: at (0.745, -1.101, -0.786)
N7: at (-0.321, -1.055, 0.040)
C8: at (-1.624, -0.586, -0.375)
C9: at (-0.171, -1.429, 1.430)
C10: at (-0.187, -0.233, 2.383)
C11: at (0.904, 0.766, 2.027)
C12: at (-0.049, -0.728, 3.817)
H13: at (0.384, 2.949, -3.784)
H14: at (-1.057, 2.071, -4.316)
H15: at (0.383, 2.128, -5.369)
H16: at (1.794, -0.841, -2.569)
H17: at (1.527, -1.762, -0.426)
H18: at (-1.756, -0.801, -1.434)
H19: at (-1.759, 0.484, -0.235)
H20: at (-2.372, -1.135, 0.198)
H21: at (0.778, -1.960, 1.539)
H22: at (-0.977, -2.119, 1.699)
H23: at (-1.158, 0.261, 2.279)
H24: at (1.889, 0.302, 2.110)
H25: at (0.879, 1.618, 2.707)
H26: at (0.788, 1.140, 1.011)
H27: at (-0.834, -1.440, 4.072)
H28: at (-0.105, 0.102, 4.520)
H29: at (0.914, -1.222, 3.961)

Bonds of each atom but hydrogen, with their lengths:
C1: O2 1.426, H13 1.088, H14 1.088, H15 1.084
O2: C1 1.426, C3 1.356
C3: O2 1.356, O4 1.216, C5 1.451
O4: C3 1.216
C5: C3 1.451, C6 1.361, H16 1.079
C6: C5 1.361, N7 1.349, H17 1.085
N7: C6 1.349, C8 1.446, C9 1.447
C8: N7 1.446, H18 1.089, H19 1.088, H20 1.091
C9: N7 1.447, C10 1.529, H21 1.093, H22 1.095
C10: C9 1.529, C11 1.522, C12 1.523, H23 1.094
C11: C10 1.522, H24 1.092, H25 1.090, H26 1.089
C12: C10 1.523, H27 1.090, H28 1.089, H29 1.092

Double bonds: C3=O4, C5=C6

SMILES: COC(=O)/C=C\N(C)CC(C)C